Computed conformers (gas phase, atoms numbered as in the SMILES, hydrogens last, machine-learned potential, ±0.4 kJ/mol)

**C=C[C@H](OC(C)=N)Oc1ccccc1**

conformer	shape	ΔE (kJ/mol)
1	C1-C2-C3-O4 -109°; C2-C3-O4-C5 98°; C3-O4-C5-C6 180°; C2-C3-O8-C9 -169°; C3-O8-C9-C10 -179°	0.00
2	C1-C2-C3-O4 126°; C2-C3-O4-C5 161°; C3-O4-C5-C6 176°; C2-C3-O8-C9 -102°; C3-O8-C9-C10 29°	6.50
3	C1-C2-C3-O4 -132°; C2-C3-O4-C5 160°; C3-O4-C5-C6 174°; C2-C3-O8-C9 -90°; C3-O8-C9-C10 -61°	7.31
4	C1-C2-C3-O4 -125°; C2-C3-O4-C5 154°; C3-O4-C5-C6 176°; C2-C3-O8-C9 51°; C3-O8-C9-C10 -152°	13.58
5	C1-C2-C3-O4 -98°; C2-C3-O4-C5 -60°; C3-O4-C5-C6 -175°; C2-C3-O8-C9 -164°; C3-O8-C9-C10 -7°	15.03

**C=C[C@H](OC(C)=N)[N+](=O)[O-]**

conformer	shape	ΔE (kJ/mol)
1	C1-C2-C3-O4 -3°; C2-C3-O4-C5 169°; C3-O4-C5-C6 175°; C2-C3-N8-O9 -71°	0.00
2	C1-C2-C3-O4 -137°; C2-C3-O4-C5 171°; C3-O4-C5-C6 176°; C2-C3-N8-O9 -80°	1.03
3	C1-C2-C3-O4 -123°; C2-C3-O4-C5 93°; C3-O4-C5-C6 -180°; C2-C3-N8-O9 -109°	14.97

**C=C[C@H](OC(C)=N)c1ccc(C(F)(F)F)cc1**

conformer	shape	ΔE (kJ/mol)
1	C1-C2-C3-O4 1°; C2-C3-O4-C5 160°; C3-O4-C5-C6 177°; C2-C3-C8-C9 60°; C10-C11-C12-F13 -24°	0.00
2	C1-C2-C3-O4 132°; C2-C3-O4-C5 159°; C3-O4-C5-C6 177°; C2-C3-C8-C9 -107°; C10-C11-C12-F13 -32°	0.49
3	C1-C2-C3-O4 -124°; C2-C3-O4-C5 162°; C3-O4-C5-C6 177°; C2-C3-C8-C9 -106°; C10-C11-C12-F13 -115°	1.60
4	C1-C2-C3-O4 -124°; C2-C3-O4-C5 162°; C3-O4-C5-C6 178°; C2-C3-C8-C9 -108°; C10-C11-C12-F13 -43°	1.67
5	C1-C2-C3-O4 -115°; C2-C3-O4-C5 86°; C3-O4-C5-C6 -176°; C2-C3-C8-C9 -71°; C10-C11-C12-F13 -54°	3.03

**C=C[C@H](OC(C)=N)c1ccc(C)cc1**

conformer	shape	ΔE (kJ/mol)
1	C1-C2-C3-O4 0°; C2-C3-O4-C5 156°; C3-O4-C5-C6 176°; C2-C3-C8-C9 -126°	0.00
2	C1-C2-C3-O4 125°; C2-C3-O4-C5 82°; C3-O4-C5-C6 179°; C2-C3-C8-C9 -98°	1.97
3	C1-C2-C3-O4 -124°; C2-C3-O4-C5 161°; C3-O4-C5-C6 177°; C2-C3-C8-C9 69°	2.27
4	C1-C2-C3-O4 -116°; C2-C3-O4-C5 87°; C3-O4-C5-C6 -176°; C2-C3-C8-C9 -93°	3.41
5	C1-C2-C3-O4 -115°; C2-C3-O4-C5 86°; C3-O4-C5-C6 -176°; C2-C3-C8-C9 -99°	3.48

**C=C[C@H](OC(C)=N)c1ccc(Cl)cc1**

conformer	shape	ΔE (kJ/mol)
1	C1-C2-C3-O4 0°; C2-C3-O4-C5 159°; C3-O4-C5-C6 177°; C2-C3-C8-C9 57°	0.00
2	C1-C2-C3-O4 -123°; C2-C3-O4-C5 166°; C3-O4-C5-C6 -177°; C2-C3-C8-C9 -91°	12.24
3	C1-C2-C3-O4 -111°; C2-C3-O4-C5 -66°; C3-O4-C5-C6 -178°; C2-C3-C8-C9 166°	14.03
4	C1-C2-C3-O4 -130°; C2-C3-O4-C5 76°; C3-O4-C5-C6 178°; C2-C3-C8-C9 -94°	14.64
5	C1-C2-C3-O4 -116°; C2-C3-O4-C5 -66°; C3-O4-C5-C6 173°; C2-C3-C8-C9 161°	22.84

**C=C[C@H](OC(C)=N)c1ccc(N)cc1**

conformer	shape	ΔE (kJ/mol)
1	C1-C2-C3-O4 0°; C2-C3-O4-C5 155°; C3-O4-C5-C6 176°; C2-C3-C8-C9 -130°; C10-C11-N12-H25 27°	0.00
2	C1-C2-C3-O4 0°; C2-C3-O4-C5 155°; C3-O4-C5-C6 176°; C2-C3-C8-C9 -131°; C10-C11-N12-H25 -157°	0.02
3	C1-C2-C3-O4 125°; C2-C3-O4-C5 82°; C3-O4-C5-C6 180°; C2-C3-C8-C9 -98°; C10-C11-N12-H25 -26°	2.56
4	C1-C2-C3-O4 -113°; C2-C3-O4-C5 85°; C3-O4-C5-C6 -175°; C2-C3-C8-C9 82°; C10-C11-N12-H25 157°	4.36
5	C1-C2-C3-O4 0°; C2-C3-O4-C5 111°; C3-O4-C5-C6 -179°; C2-C3-C8-C9 51°; C10-C11-N12-H25 27°	4.98